Effects of one substituent, calculated (isolated molecules, 298.15 K, machine-learned potential, ±2 kJ/mol)

Bond dissociation enthalpy:

substituent	molecule	product	bond dissociation enthalpy (kJ/mol)
hydroxymethyl	NCCCCCCCO	NCCCC[CH]CCO + [H]	410.8
acetyl	CC(=O)CCCCCCN	CC(=O)C[CH]CCCCN + [H]	413.4
hydroxy	NCCCCCCO	NCCCC[CH]CO + [H]	413.5
methoxycarbonyl	COC(=O)CCCCCCN	COC(=O)C[CH]CCCCN + [H]	413.8
vinyl	C=CCCCCCCN	C=CC[CH]CCCCN + [H]	415.3

Proton affinity:

substituent	molecule	product	proton affinity (kJ/mol)
cyanomethyl	N#CCNC(=O)Nc1ccc(F)cc1	N#CCNC(=[OH+])Nc1ccc(F)cc1	879.1
H	NC(=O)Nc1ccc(F)cc1	NC(=[OH+])Nc1ccc(F)cc1	899.1
propargyl	C#CCNC(=O)Nc1ccc(F)cc1	C#CCNC(=[OH+])Nc1ccc(F)cc1	917.2
allyl	C=CCNC(=O)Nc1ccc(F)cc1	C=CCNC(=[OH+])Nc1ccc(F)cc1	922.2
trimethylsilyl	C[Si](C)(C)NC(=O)Nc1ccc(F)cc1	C[Si](C)(C)NC(=[OH+])Nc1ccc(F)cc1	922.9